**Calculated tautomers (isolated molecules, 298.15 K, machine-learned potential, ±0.5 kcal/mol)**

| tautomer A | tautomer B | ΔH (A to B) (kcal/mol) | ΔG (A to B) (kcal/mol) |
| --- | --- | --- | --- |
| O=[N+]([O-])c1cccc(S)c1 | O=[N+]([O-])C1=CC=CC(=S)C1 | 24.9 | 25.0 |
| OCCc1cccc(S)c1 | OCC=C1C=C(S)C=CC1 | 30.5 | 29.8 |
| OCCc1cccc(S)c1 | OCC=C1CC=CC(=S)C1 | 30.8 | 31.0 |
| OCCc1cccc(S)c1 | OCC=C1C=CC=C(S)C1 | 29.4 | 28.7 |
| OCCc1cccc(S)c1 | OCCC1=CC(=S)CC=C1 | 24.1 | 24.1 |
| Oc1cccc(C(F)(F)F)c1 | O=C1C=CC=C(C(F)(F)F)C1 | 17.8 | 17.0 |